Computed geometry (isolated molecules, Å, at the energy minimum):

**CC(=O)c1cccc2cccc(NS(=O)(=O)C3CCCCC3)c12, C18H21NO3S**

Rotational constants (GHz): 0.317, 0.217, 0.191

44
CC(=O)c1cccc2cccc(NS(=O)(=O)C3CCCCC3)c12
C -3.577 -1.448 0.436
N -0.124 1.201 -1.930
C -1.127 2.841 1.914
C -3.488 -0.715 1.584
H 3.442 -1.474 2.747
H 2.546 1.484 0.572
C -1.988 0.055 -0.715
C -1.169 0.249 -1.877
H -3.597 -2.780 -1.819
H -0.460 3.682 1.749
H 0.945 -0.886 -0.491
O 1.603 -0.146 -3.126
C 3.301 -0.865 1.854
H 2.557 -2.510 0.686
H 0.813 1.274 0.750
H -4.204 -2.328 0.389
C 1.770 -0.166 -0.542
H 1.161 -0.790 2.077
C -2.701 0.449 1.587
C 3.331 -1.741 0.606
H -0.289 2.110 -1.519
O -1.439 3.001 -0.418
H -2.023 3.212 2.413
H -2.693 1.060 2.477
C 1.992 -0.089 1.946
C 1.758 0.736 0.684
H 1.998 0.566 2.819
H 4.133 -0.157 1.815
C 3.091 -0.922 -0.661
H 3.074 -1.561 -1.542
H 4.287 -2.261 0.529
C -2.838 -1.093 -0.720
C -1.494 2.275 0.560
C -2.935 -1.926 -1.860
H -4.037 -0.998 2.470
H -0.693 -0.369 -3.838
O 2.182 1.989 -1.991
H 3.901 -0.199 -0.793
C -2.203 -1.654 -2.982
C -1.317 -0.566 -2.980
S 1.449 0.763 -2.034
C -1.998 0.871 0.474
H -2.284 -2.276 -3.861
H -0.653 2.104 2.559

**CC(=O)c1cccc2nc(C)nnc12, C10H9N3O**

Rotational constants (GHz): 1.261, 0.553, 0.393

23
CC(=O)c1cccc2nc(C)nnc12
H 4.299 0.245 -0.100
C 2.584 -0.967 0.111
C 0.114 -0.156 -0.039
H -2.615 -1.404 1.590
C -1.581 -1.324 1.286
C -1.771 1.442 -0.954
H -0.867 -2.968 2.430
H 2.844 1.143 0.435
H -3.701 2.322 -1.014
H 1.488 -2.717 1.682
H 2.977 0.639 -1.231
C -1.226 -0.300 0.379
C 0.731 -2.036 1.321
N 0.440 0.798 -0.955
H -2.899 2.189 -2.590
C 3.224 0.353 -0.211
O 3.238 -1.988 0.159
H -2.369 3.420 -1.458
C -0.612 -2.176 1.741
C -2.752 2.405 -1.533
N -2.180 0.537 -0.097
C 1.117 -1.041 0.455
N -0.483 1.586 -1.407

**CC(=O)c1cccc2nc3c(cc12)[C@@H](C#N)CCC3, C16H14N2O**

Rotational constants (GHz): 0.664, 0.270, 0.207

33
CC(=O)c1cccc2nc3c(cc12)[C@@H](C#N)CCC3
C 1.065 -3.608 2.985
H 3.620 0.139 -1.291
C -2.429 1.195 -0.356
H -3.087 0.329 -0.279
H 4.522 -1.738 0.073
H -0.508 2.057 -3.202
C 1.620 -0.083 -0.554
C 0.402 -2.755 1.927
C -1.766 3.114 -1.817
C 0.743 -0.809 0.292
H -3.802 2.474 -1.415
H 0.374 3.192 -2.207
N 1.215 0.962 -1.323
C -2.619 1.980 0.873
C 3.477 -1.469 0.124
H -1.306 -0.866 0.974
H 1.767 -3.029 3.582
H -2.879 1.379 -2.441
H 1.615 -4.427 2.521
O -0.805 -2.794 1.791
C -2.817 2.040 -1.574
C -0.597 -0.362 0.336
N -2.769 2.617 1.828
C 2.613 -2.191 0.973
H 3.023 -3.005 1.552
C -0.044 1.341 -1.274
C -0.993 0.703 -0.431
H -2.088 3.787 -2.611
H -1.653 3.717 -0.914
C 1.269 -1.899 1.061
C -0.439 2.469 -2.191
H 0.288 -4.023 3.617
C 2.990 -0.436 -0.628

**CC(=O)c1cccc2oncc12, C9H7NO2**

Rotational constants (GHz): 1.627, 0.865, 0.567

19
CC(=O)c1cccc2oncc12
C 0.130 -2.426 0.698
H -1.249 -1.948 2.253
H 1.838 0.428 -2.457
C 1.604 -0.432 -1.856
N 2.152 -1.580 -2.131
O 0.409 2.204 -1.327
C -0.685 -1.567 1.413
H -2.132 2.315 0.424
H 0.227 -3.471 0.947
C -0.213 1.777 -0.374
C 0.728 -0.525 -0.727
H -1.061 3.677 0.030
C -0.104 0.341 0.006
C 0.824 -1.862 -0.370
H -0.779 2.692 1.483
O 1.668 -2.509 -1.195
C -0.801 -0.207 1.074
H -1.452 0.418 1.668
C -1.104 2.675 0.443

**CC(=O)c1cccc2scnc12, C9H7NOS**

Rotational constants (GHz): 1.477, 0.705, 0.480

19
CC(=O)c1cccc2scnc12
C -2.539 0.635 -1.029
C -0.508 0.340 -0.242
H -0.668 -2.665 -0.536
C 0.796 2.398 -0.538
O 1.544 -2.061 1.582
C 0.594 -0.289 0.372
H 2.800 2.300 0.194
H -0.223 -3.640 0.898
C 0.611 -1.702 0.891
H 2.602 -0.037 0.989
H 0.869 3.419 -0.884
C 1.869 1.767 0.066
N -1.758 -0.221 -0.455
H -3.562 0.414 -1.291
C 1.763 0.448 0.513
S -1.877 2.198 -1.375
C -0.496 -2.653 0.538
H -1.429 -2.325 0.991
C -0.385 1.673 -0.682

**CC(=O)c1ccccc1C(=O)[C@@H]1CC[C@@H]2CCCCC[C@H]21, C19H24O2**

Rotational constants (GHz): 0.450, 0.240, 0.224

45
CC(=O)c1ccccc1C(=O)[C@@H]1CC[C@@H]2CCCCC[C@H]21
H -1.616 -3.263 1.572
C 0.053 2.579 -1.559
C 1.748 0.719 -0.121
H 0.232 -2.019 2.270
H 3.358 -1.238 -0.821
C -1.805 -2.187 1.596
H -2.350 -2.000 2.523
C 0.164 -2.324 -0.674
H 0.286 4.633 -2.138
C 1.150 1.927 2.013
C 0.573 3.005 2.678
H -0.927 -3.050 -2.375
H -2.375 -3.721 -0.565
C -0.134 3.961 1.962
H -0.409 -0.335 -0.161
O -0.560 1.606 -1.942
H -3.734 -2.044 0.674
H 2.757 -2.523 0.237
C 0.162 -1.140 0.313
H -1.150 -1.345 -2.030
C -0.471 -1.435 1.667
C 1.468 -2.162 -1.453
H 0.680 3.097 3.749
C 1.034 1.804 0.631
H 1.654 3.585 -2.486
C 0.564 3.640 -2.488
H 1.343 -1.385 -2.212
C -2.382 -2.665 -0.853
H -0.589 4.797 2.475
H 1.775 -3.079 -1.955
H 1.959 -0.667 1.474
H 0.217 -3.261 -0.104
C 2.461 -1.687 -0.399
H -2.644 -0.773 0.173
H -0.828 4.578 0.028
C 0.311 2.765 -0.088
O 2.316 0.997 -1.158
H -3.198 -2.548 -1.569
C -2.698 -1.842 0.399
C -1.073 -2.332 -1.564
C -0.261 3.841 0.581
C 1.653 -0.684 0.426
H -0.613 -0.486 2.192
H 1.714 1.193 2.572
H 0.186 3.469 -3.491